Reaction enthalpies from bond strengths (calculated, isolated molecules, 298.15 K, bond dissociation enthalpies in kJ/mol, from a machine-learned potential, ±2 kJ/mol)

OCCc1ccon1 + CCl -> CC(O)Cc1ccon1 + Cl
Broken: C-H in OCCc1ccon1 397.9, C-Cl in CCl 349.7
Formed: C-C in CC(O)Cc1ccon1 363.5, H-Cl in Cl 431.1
ΔH = 747.6 - 794.6 = -47.0 kJ/mol

OCCCCCCCO + BrBr -> OCCCCCBr + OCCBr
Broken: C-C in OCCCCCCCO 379.0, Br-Br in BrBr 192.5
Formed: C-Br in OCCCCCBr 299.5, C-Br in OCCBr 302.7
ΔH = 571.5 - 602.2 = -30.7 kJ/mol

CN(C)c1cncnc1 + C -> Cc1ncc(N(C)C)cn1 + [H][H]
Broken: C-H in CN(C)c1cncnc1 460.0, C-H in C 438.0
Formed: C-C in Cc1ncc(N(C)C)cn1 430.9, H-H in [H][H] 435.4
ΔH = 898.0 - 866.3 = 31.7 kJ/mol